Electron affinities of radicals (computed, gas phase, 298.15 K, from a machine-learned potential, ±0.5 kcal/mol):

{"radical": "N#C[C]1CCCC([N+](=O)[O-])O1", "anion": "N#C[C-]1CCCC([N+](=O)[O-])O1", "electron_affinity_kcal_per_mol": 39.6}